Reaction thermochemistry, computed (isolated molecules, 298.15 K, machine-learned potential, ±0.6 kcal/mol):

reaction: type | ΔH (kcal/mol) | Gibbs energy of reaction (kcal/mol) | log10 K
CCC(=O)NO + O = CCC(=O)O + NO: hydrolysis of the C(=O)-N bond | 2.1 | 0.6 | -0.5
CCC(=O)NO + ClCl = CC(Cl)C(=O)NO + Cl: chlorination of a saturated carbon | -29.0 | -28.3 | 20.8
COC(=O)CC(=O)NO + C = CCC(=O)NO + COC=O: exchange of groups with methane | 9.4 | 7.1 | -5.2
COC(=O)CC(=O)NO + ClCl = COC(=O)C(Cl)C(=O)NO + Cl: chlorination of a saturated carbon | -21.0 | -20.5 | 15.0
COCCC(=O)NO + C = CCCOC + O=CNO: exchange of groups with methane | 11.2 | 8.9 | -6.5
COCCC(=O)NO + C = CCC(=O)NO + COC: exchange of groups with methane | 7.2 | 5.3 | -3.9
CP(C)CC(=O)NO + ClCl = CP(C)C(Cl)C(=O)NO + Cl: chlorination of a saturated carbon | -26.5 | -25.9 | 19.0
CP(C)CC(=O)NO + ClCl = CP(CCl)CC(=O)NO + Cl: chlorination of a saturated carbon | -26.6 | -26.1 | 19.1